Enthalpies of homolysis of O=C(O)N1CCN=N1 (computed, isolated molecules, 298.15 K, machine-learned potential, ±0.02 eV)

bond	radicals formed	enthalpy of homolysis (eV)
O-H	[O]C(=O)N1CCN=N1 + [H]	4.830
C-O	O=[C]N1CCN=N1 + [OH]	4.707
C-H	O=C(O)N1[CH]CN=N1 + [H]	4.017
C-N	O=[C]O + C1CN=N[N]1	3.797
C-H	O=C(O)N1C[CH]N=N1 + [H]	3.526